## Bond lengths and angles (computed, isolated molecules, atoms numbered as in the SMILES, hydrogens last)

### COC(=O)[C@@H]1C[C@@H](c2ccccc2)C(=O)O1

bond: length (Å)
C1-O2: 1.435
O2-C3: 1.337
C3=O4: 1.202
C3-C5: 1.517
C5-C6: 1.532
C6-C7: 1.530
C7-C8: 1.501
C8:C9: 1.395
C9:C10: 1.389
C10:C11: 1.391
C11:C12: 1.389
C12:C13: 1.391
C7-C14: 1.524
C14=O15: 1.191
C14-O16: 1.366
O16-C5: 1.422
C13:C8: 1.393
C1-H17: 1.087
C1-H18: 1.083
C1-H19: 1.086
C5-H20: 1.086
C6-H21: 1.087
C6-H22: 1.090
C7-H23: 1.093
C9-H24: 1.082
C10-H25: 1.081
C11-H26: 1.081
C12-H27: 1.081
C13-H28: 1.083

angle: value (degrees)
C1-O2-C3: 114.4
O2-C3-O4: 124.8
O2-C3-C5: 110.6
O4-C3-C5: 124.5
C3-C5-C6: 110.1
C3-C5-O16: 109.6
C6-C5-O16: 105.2
C5-C6-C7: 101.8
C6-C7-C8: 114.9
C6-C7-C14: 102.1
C8-C7-C14: 114.6
C7-C8-C9: 121.1
C7-C8-C13: 119.8
C9-C8-C13: 119.0

### COC(=O)[C@@H]1C[C@H](c2ccccc2)C(=O)O1

bond: length (Å)
C1-O2: 1.435
O2-C3: 1.326
C3=O4: 1.206
C3-C5: 1.521
C5-C6: 1.531
C6-C7: 1.525
C7-C8: 1.524
C8:C9: 1.398
C9:C10: 1.388
C10:C11: 1.392
C11:C12: 1.388
C12:C13: 1.394
C7-C14: 1.529
C14=O15: 1.194
C14-O16: 1.360
O16-C5: 1.424
C13:C8: 1.393
C1-H17: 1.087
C1-H18: 1.083
C1-H19: 1.086
C5-H20: 1.087
C6-H21: 1.089
C6-H22: 1.084
C7-H23: 1.089
C9-H24: 1.081
C10-H25: 1.081
C11-H26: 1.081
C12-H27: 1.081
C13-H28: 1.080

angle: value (degrees)
C1-O2-C3: 114.6
O2-C3-O4: 125.3
O2-C3-C5: 113.3
O4-C3-C5: 121.4
C3-C5-C6: 111.2
C3-C5-O16: 112.7
C6-C5-O16: 104.9
C5-C6-C7: 101.9
C6-C7-C8: 116.7
C6-C7-C14: 101.4
C8-C7-C14: 110.0
C7-C8-C9: 118.7
C7-C8-C13: 122.6
C9-C8-C13: 118.7